Tautomeric equilibria (computed, isolated molecules, 298.15 K, ±0.3 to 0.8 kcal/mol):

tautomer A: tautomer B; ΔH (A to B) (kcal/mol); ΔG (A to B) (kcal/mol); B at equilibrium (%)
N#CC1CC(=O)N(C(=N)O)C1: N#CC1CC(=O)N(C(N)=O)C1; -14.6; -15.1; >99
N#CC1C=C(O)N(C(=N)O)C1: N#CC1CC(=O)N(C(N)=O)C1; -38.9; -39.0; >99
N#CC1C=C(O)N(C(N)=O)C1: N#CC1CC(=O)N(C(N)=O)C1; -23.1; -23.2; >99
N=C(O)N=CO: NC(=O)NC=O; -28.4; -28.3; >99
N=C(O)NC=O: NC(=O)NC=O; -15.1; -15.6; >99
NC(O)=NC=O: NC(=O)NC=O; -10.6; -10.9; >99
NC(=O)N=CO: NC(=O)NC=O; -8.6; -8.8; >99
C=C(O)c1cccc([N+](=O)[O-])c1: CC(=O)c1cccc([N+](=O)[O-])c1; -11.6; -12.0; >99
C=C1C=CC(C(O)c2cc3c(nn2)CCCC3)=CN1: Cc1ccc(C(O)c2cc3c(nn2)CCCC3)cn1; -21.7; -22.2; >99
CC(C)C1C=NN=C1S: CC(C)c1cn[nH]c1S; -18.5; -18.6; >99
CC(C)C1C=NNC1=S: CC(C)c1cn[nH]c1S; -7.7; -8.2; >99
CC(C)c1c[nH][nH]c1=S: CC(C)c1cn[nH]c1S; -9.8; -10.5; >99
CC(C)c1c[nH]nc1S: CC(C)c1cn[nH]c1S; -0.5; -0.5; 70
COC(=O)CC(C)=C(N)O: COC(=O)CC(C)C(N)=O; -21.6; -21.7; >99
COC(O)=CC(C)C(=N)O: COC(=O)CC(C)C(N)=O; -38.5; -38.8; >99
COC(O)=CC(C)=C(N)O: COC(=O)CC(C)C(N)=O; -45.7; -45.1; >99
COC(O)=CC(C)C(N)=O: COC(=O)CC(C)C(N)=O; -23.9; -24.0; >99
C#CC=C(O)OC=C: C#CCC(=O)OC=C; -17.0; -17.0; >99
COC=C(O)N(C)CF: COCC(=O)N(C)CF; -20.1; -20.3; >99
CC(C)=CC(O)=CC1CO1: C=C(C)C=C(O)CC1CO1; 1.8; 2.7; 1
C=C(C)CC(=O)CC1CO1: C=C(C)C=C(O)CC1CO1; 5.5; 6.6; <1
CC(C)=CC(=O)CC1CO1: C=C(C)C=C(O)CC1CO1; 8.2; 10.1; <1
C=C(C)CC(O)=CC1CO1: C=C(C)C=C(O)CC1CO1; -0.7; -0.1; 56
CC(C)(C)C=C(O)Nc1cccc(C(F)(F)F)c1: CC(C)(C)CC(=O)Nc1cccc(C(F)(F)F)c1; -25.0; -25.0; >99
CC(C)(C)CC(O)=Nc1cccc(C(F)(F)F)c1: CC(C)(C)CC(=O)Nc1cccc(C(F)(F)F)c1; -10.2; -10.4; >99
N=CCCC=O: NC=CCC=O; 0.8; 1.4; 9
N=CCC=CO: NC=CCC=O; -9.4; -8.6; >99
NC=CC=CO: NC=CCC=O; -3.3; -3.9; >99